# Computed bonds broken and formed (isolated molecules, 298.15 K, bond dissociation enthalpies in kJ/mol, machine-learned potential, ±2 kJ/mol)

CC(CN)[Si](C)(C)C + chlorine, ClCl → hydrogen chloride, Cl + CC(C(N)Cl)[Si](C)(C)C; broken H-C in CC(CN)[Si](C)(C)C 379.9, Cl-Cl in chlorine, ClCl 242.0; formed H-Cl in hydrogen chloride, Cl 431.1, C-Cl in CC(C(N)Cl)[Si](C)(C)C 347.1; ΔH 621.9 - 778.2 = -156.3 kJ/mol

CCC(=NC)C(C)=O + methane, C → ethane, CC + CCC(C=O)=NC; broken C-C in CCC(=NC)C(C)=O 354.6, C-H in methane, C 438.0; formed C-C in ethane, CC 376.5, C-H in CCC(C=O)=NC 358.4; ΔH 792.6 - 734.9 = 57.7 kJ/mol